**Bonds broken and formed, calculated (gas phase, 298.15 K, bond dissociation enthalpies in kJ/mol, ±2 kJ/mol)**

[N-]=[N+]=CC(=O)CC1CC1 + C → CCC1CC1 + [N-]=[N+]=CC=O; broken C-C in [N-]=[N+]=CC(=O)CC1CC1 332, C-H in C 438; formed C-C in CCC1CC1 363, C-H in [N-]=[N+]=CC=O 371; ΔH 770 - 734 = 36 kJ/mol

N#Cc1ccnc(N)c1 + S → Nc1cc(S)ccn1 + C#N; broken C-C in N#Cc1ccnc(N)c1 551, S-H in S 380; formed C-S in Nc1cc(S)ccn1 368, C-H in C#N 528; ΔH 931 - 896 = 35 kJ/mol